## Calculated conformers of OB(O)[SiH2]COc1ccccc1 (gas phase, atoms numbered as in the SMILES, hydrogens last, machine-learned potential, ±0.4 kJ/mol)

conformer: shape | energy above the lowest (kJ/mol)
1: H13-O1-B2-O3 -180°; O1-B2-O3-H14 179°; O1-B2-Si4-C5 -23°; B2-Si4-C5-O6 44°; Si4-C5-O6-C7 178° | 0.0
2: H13-O1-B2-O3 178°; O1-B2-O3-H14 -2°; O1-B2-Si4-C5 101°; B2-Si4-C5-O6 -52°; Si4-C5-O6-C7 -179° | 4.7
3: H13-O1-B2-O3 -180°; O1-B2-O3-H14 -178°; O1-B2-Si4-C5 121°; B2-Si4-C5-O6 12°; Si4-C5-O6-C7 65° | 9.7
4: H13-O1-B2-O3 -3°; O1-B2-O3-H14 6°; O1-B2-Si4-C5 -95°; B2-Si4-C5-O6 -49°; Si4-C5-O6-C7 77° | 20.3
5: H13-O1-B2-O3 -3°; O1-B2-O3-H14 7°; O1-B2-Si4-C5 -92°; B2-Si4-C5-O6 -53°; Si4-C5-O6-C7 76° | 20.3